A distorted molecule: calculated positions (Å) and forces (eV/Å, ±0.009); atoms in the order of the SMILES, hydrogens last

C=C[C@H](N/C=C/F)OC(C)=O

Energy above the relaxed shape: 7.75 eV

21
positions, forces
C 1.37 2.46 -0.36 15.37 -8.31 -10.99
C 1.77 1.03 -0.55 -2.31 8.22 1.70
C 1.04 0.03 0.20 4.94 -2.71 2.19
N 1.01 -1.13 -0.65 1.30 13.28 -7.99
C 0.03 -0.93 -1.65 -0.55 4.57 -6.24
C -0.96 -1.63 -2.25 6.87 -1.91 10.67
F -1.59 -1.53 -3.25 -4.80 2.66 -8.86
O -0.12 0.55 0.89 4.21 0.24 -3.39
C -0.57 -0.35 1.68 -6.79 1.15 1.87
C -1.86 0.22 2.19 -4.76 -6.61 -3.27
O -0.35 -1.46 1.95 3.18 -3.50 -0.17
H 2.10 3.19 -0.94 -1.94 -1.41 1.49
H 0.71 2.72 0.13 -11.53 4.54 8.27
H 2.69 0.85 -1.04 0.22 -0.59 -0.38
H 1.91 -0.48 0.96 -2.51 1.90 -0.88
H 0.75 -1.83 -0.32 -4.39 -14.71 8.31
H 0.22 0.08 -2.32 -0.10 -2.21 1.90
H -1.18 -2.51 -1.75 -0.66 -2.20 1.17
H -2.39 -0.48 2.86 0.85 0.19 0.12
H -2.74 0.37 1.43 2.26 0.04 0.65
H -1.68 1.03 2.62 1.14 7.40 3.85